**Enthalpies of homolysis (calculated, gas phase, 298.15 K, ±0.5 kcal/mol)**

CSC1CCCC1CO:

bond: radicals formed; enthalpy of homolysis (kcal/mol)
C-S: C[S] + OCC1[CH]CCC1; 71.8
C-S: methyl radical, [CH3] + OCC1CCCC1[S]; 74.3
C-C: CSC1[CH]CCC1 + [CH2]O; 84.6
C-H: CS[C]1CCCC1CO + hydrogen atom, [H]; 90.3
C-H: CSC1CCC[C]1CO + hydrogen atom, [H]; 94.2
C-H: CSC1CCCC1[CH]O + hydrogen atom, [H]; 94.4
C-H: [CH2]SC1CCCC1CO + hydrogen atom, [H]; 94.4
C-O: [CH2]C1CCCC1SC + hydroxyl radical, [OH]; 95.9
C-H: CSC1[CH]CCC1CO + hydrogen atom, [H]; 96.1
C-H: CSC1C[CH]CC1CO + hydrogen atom, [H]; 96.5
C-H: CSC1CC[CH]C1CO + hydrogen atom, [H]; 96.9
O-H: CSC1CCCC1C[O] + hydrogen atom, [H]; 105.7

CSC1CCCC1Cc1ccccc1:

C-S: C[S] + [CH]1CCCC1Cc1ccccc1; 71.7
C-S: methyl radical, [CH3] + [S]C1CCCC1Cc1ccccc1; 74.0
C-C: CSC1[CH]CCC1 + benzyl radical, [CH2]c1ccccc1; 75.3
C-H: CSC1CCCC1[CH]c1ccccc1 + hydrogen atom, [H]; 89.1
C-H: CS[C]1CCCC1Cc1ccccc1 + hydrogen atom, [H]; 90.8
C-H: [CH2]SC1CCCC1Cc1ccccc1 + hydrogen atom, [H]; 93.8
C-H: CSC1CCC[C]1Cc1ccccc1 + hydrogen atom, [H]; 94.8
C-H: CSC1[CH]CCC1Cc1ccccc1 + hydrogen atom, [H]; 95.7
C-H: CSC1CC[CH]C1Cc1ccccc1 + hydrogen atom, [H]; 96.8
C-H: CSC1C[CH]CC1Cc1ccccc1 + hydrogen atom, [H]; 96.9
C-C: [CH2]C1CCCC1SC + phenyl radical, [c]1ccccc1; 104.3
C-H: CSC1CCCC1Cc1[c]cccc1 + hydrogen atom, [H]; 112.6
C-H: CSC1CCCC1Cc1c[c]ccc1 + hydrogen atom, [H]; 112.7
C-H: CSC1CCCC1Cc1cc[c]cc1 + hydrogen atom, [H]; 112.9

CSC1CCCC1F:

C-S: C[S] + FC1[CH]CCC1; 70.6
C-S: methyl radical, [CH3] + FC1CCCC1[S]; 74.1
C-H: CS[C]1CCCC1F + hydrogen atom, [H]; 90.4
C-H: [CH2]SC1CCCC1F + hydrogen atom, [H]; 93.5
C-H: CSC1[CH]CCC1F + hydrogen atom, [H]; 96.7
C-H: CSC1C[CH]CC1F + hydrogen atom, [H]; 97.1
C-H: CSC1CC[CH]C1F + hydrogen atom, [H]; 97.7
C-H: CSC1CCC[C]1F + hydrogen atom, [H]; 97.8
C-F: CSC1[CH]CCC1 + fluorine atom, [F]; 112.3

CSC1CCCC1N:

C-S: C[S] + NC1[CH]CCC1; 71.7
C-S: methyl radical, [CH3] + NC1CCCC1[S]; 73.6
C-N: CSC1[CH]CCC1 + amino radical, [NH2]; 84.5
C-H: CSC1CCC[C]1N + hydrogen atom, [H]; 88.7
C-H: CS[C]1CCCC1N + hydrogen atom, [H]; 91.8
C-H: [CH2]SC1CCCC1N + hydrogen atom, [H]; 93.5
C-H: CSC1[CH]CCC1N + hydrogen atom, [H]; 96.1
C-H: CSC1C[CH]CC1N + hydrogen atom, [H]; 97.0
C-H: CSC1CC[CH]C1N + hydrogen atom, [H]; 97.5
N-H: CSC1CCCC1[NH] + hydrogen atom, [H]; 100.8

CSC1CCCC1NC(C)=O:

C-S: C[S] + CC(=O)NC1[CH]CCC1; 72.1
C-S: methyl radical, [CH3] + CC(=O)NC1CCCC1[S]; 75.0
C-C: CSC1CCCC1N[C]=O + methyl radical, [CH3]; 88.2
C-H: CSC1CCC[C]1NC(C)=O + hydrogen atom, [H]; 90.5
C-H: CS[C]1CCCC1NC(C)=O + hydrogen atom, [H]; 90.8
C-H: [CH2]SC1CCCC1NC(C)=O + hydrogen atom, [H]; 93.9
C-N: CSC1[CH]CCC1 + CC([NH])=O; 94.9
C-H: CSC1[CH]CCC1NC(C)=O + hydrogen atom, [H]; 96.1
C-H: CSC1C[CH]CC1NC(C)=O + hydrogen atom, [H]; 97.1
C-H: CSC1CC[CH]C1NC(C)=O + hydrogen atom, [H]; 97.6
C-N: CSC1CCCC1[NH] + acetyl radical, C[C]=O; 97.7
C-H: [CH2]C(=O)NC1CCCC1SC + hydrogen atom, [H]; 99.2
N-H: CSC1CCCC1[N]C(C)=O + hydrogen atom, [H]; 106.7

CSC1CCCC1OP(=O)(O)O:

C-S: C[S] + O=P(O)(O)OC1[CH]CCC1; 75.6
C-S: methyl radical, [CH3] + O=P(O)(O)OC1CCCC1[S]; 77.1
C-H: CS[C]1CCCC1OP(=O)(O)O + hydrogen atom, [H]; 91.1
C-H: CSC1CCC[C]1OP(=O)(O)O + hydrogen atom, [H]; 96.4
C-O: CSC1[CH]CCC1 + [O]P(=O)(O)O; 96.9
C-H: [CH2]SC1CCCC1OP(=O)(O)O + hydrogen atom, [H]; 96.9
C-H: CSC1C[CH]CC1OP(=O)(O)O + hydrogen atom, [H]; 97.2
C-H: CSC1[CH]CCC1OP(=O)(O)O + hydrogen atom, [H]; 97.3
C-H: CSC1CC[CH]C1OP(=O)(O)O + hydrogen atom, [H]; 100.4
O-H: CSC1CCCC1OP([O])(=O)O + hydrogen atom, [H]; 116.8
O-P: CSC1CCCC1[O] + O=[P](O)O; 117.1
O-P: CSC1CCCC1O[P](=O)O + hydroxyl radical, [OH]; 125.1

CSC1CCCC1S:

C-S: C[S] + SC1[CH]CCC1; 70.3
C-S: CSC1[CH]CCC1 + sulfanyl radical, [SH]; 72.2
C-S: methyl radical, [CH3] + [S]C1CCCC1S; 73.7
S-H: CSC1CCCC1[S] + hydrogen atom, [H]; 87.0
C-H: CSC1CCC[C]1S + hydrogen atom, [H]; 88.6
C-H: CS[C]1CCCC1S + hydrogen atom, [H]; 88.8
C-H: [CH2]SC1CCCC1S + hydrogen atom, [H]; 94.0
C-H: CSC1[CH]CCC1S + hydrogen atom, [H]; 95.9
C-H: CSC1C[CH]CC1S + hydrogen atom, [H]; 96.9
C-H: CSC1CC[CH]C1S + hydrogen atom, [H]; 97.2

CSC1CCCC1SC:

C-S: C[S] + CSC1[CH]CCC1; 70.5
C-S: methyl radical, [CH3] + CSC1CCCC1[S]; 73.5
C-H: CS[C]1CCCC1SC + hydrogen atom, [H]; 89.5
C-H: [CH2]SC1CCCC1SC + hydrogen atom, [H]; 93.6
C-H: CSC1[CH]CCC1SC + hydrogen atom, [H]; 95.9
C-H: CSC1C[CH]CC1SC + hydrogen atom, [H]; 97.0